Bond strengths, calculated (gas phase, 298.15 K, some bonds left out, from a machine-learned potential, ±0.5 kcal/mol)

CC#CCC(Br)CCO:

bond: radicals formed; bond dissociation enthalpy (kcal/mol)
- C-C: [CH3] + [C]#CCC(Br)CCO; 125.5
- C-C: [C]#CC + [CH2]C(Br)CCO; 121.7
- C-C: [CH2]C#CC + OCC[CH]Br; 78.0
- C-Br: CC#CC[CH]CCO + [Br]; 72.4
- C-C: CC#CC[CH]Br + [CH2]CO; 90.9
- C-C: [CH2]C(Br)CC#CC + [CH2]O; 85.3
- C-O: [CH2]CC(Br)CC#CC + [OH]; 94.4
- C-H: [CH2]C#CCC(Br)CCO + [H]; 90.9
- C-H: CC#C[CH]C(Br)CCO + [H]; 87.8
- C-H: CC#CC[C](Br)CCO + [H]; 98.8
- C-H: CC#CCC(Br)[CH]CO + [H]; 97.3
- C-H: CC#CCC(Br)C[CH]O + [H]; 94.3
- O-H: CC#CCC(Br)CC[O] + [H]; 104.7

CC#CCC(Br)COC:

- C-C: [CH3] + [C]#CCC(Br)COC; 125.8
- C-C: [C]#CC + [CH2]C(Br)COC; 122.5
- C-C: [CH2]C#CC + COC[CH]Br; 78.9
- C-Br: CC#CC[CH]COC + [Br]; 72.6
- C-C: CC#CC[CH]Br + [CH2]OC; 87.0
- C-O: [CH2]C(Br)CC#CC + C[O]; 83.8
- C-O: CC#CCC(Br)C[O] + [CH3]; 83.7
- C-H: [CH2]C#CCC(Br)COC + [H]; 90.9
- C-H: CC#C[CH]C(Br)COC + [H]; 88.2
- C-H: CC#CC[C](Br)COC + [H]; 99.3
- C-H: CC#CCC(Br)[CH]OC + [H]; 91.8
- C-H: [CH2]OCC(Br)CC#CC + [H]; 96.8

CC(=O)C(Br)CCl:

- C-C: [CH3] + O=[C]C(Br)CCl; 87.5
- C-C: C[C]=O + ClC[CH]Br; 80.3
- C-Br: CC(=O)[CH]CCl + [Br]; 61.8
- C-C: CC(=O)[CH]Br + [CH2]Cl; 79.6
- C-Cl: [CH2]C(Br)C(C)=O + [Cl]; 81.9
- C-H: [CH2]C(=O)C(Br)CCl + [H]; 96.4
- C-H: CC(=O)[C](Br)CCl + [H]; 90.0
- C-H: CC(=O)C(Br)[CH]Cl + [H]; 95.8

CC(=O)C(Br)Cc1ccccc1:

- C-C: [CH3] + O=[C]C(Br)Cc1ccccc1; 86.1
- C-C: C[C]=O + Br[CH]Cc1ccccc1; 81.9
- C-Br: CC(=O)[CH]Cc1ccccc1 + [Br]; 61.9
- C-C: CC(=O)[CH]Br + [CH2]c1ccccc1; 70.5
- C-C: [CH2]C(Br)C(C)=O + [c]1ccccc1; 101.9
- C-H: [CH2]C(=O)C(Br)Cc1ccccc1 + [H]; 96.4
- C-H: CC(=O)[C](Br)Cc1ccccc1 + [H]; 88.7
- C-H: CC(=O)C(Br)[CH]c1ccccc1 + [H]; 87.3
- C-H: CC(=O)C(Br)Cc1[c]cccc1 + [H]; 112.4
- C-H: CC(=O)C(Br)Cc1c[c]ccc1 + [H]; 112.6
- C-H: CC(=O)C(Br)Cc1cc[c]cc1 + [H]; 112.9

CC(=O)C(C)Br:

- C-C: [CH3] + CC(Br)[C]=O; 85.0
- C-C: C[C]=O + C[CH]Br; 80.6
- C-C: CC(=O)[CH]Br + [CH3]; 82.1
- C-Br: C[CH]C(C)=O + [Br]; 60.8
- C-H: [CH2]C(=O)C(C)Br + [H]; 96.0
- C-H: C[C](Br)C(C)=O + [H]; 88.1
- C-H: [CH2]C(Br)C(C)=O + [H]; 99.9

CC(=O)CC(Br)CO:

- C-C: [CH3] + O=[C]CC(Br)CO; 85.3
- C-C: C[C]=O + [CH2]C(Br)CO; 81.4
- C-C: [CH2]C(C)=O + OC[CH]Br; 85.4
- C-Br: CC(=O)C[CH]CO + [Br]; 70.8
- C-C: CC(=O)C[CH]Br + [CH2]O; 88.1
- C-O: [CH2]C(Br)CC(C)=O + [OH]; 93.9
- C-H: [CH2]C(=O)CC(Br)CO + [H]; 95.7
- C-H: CC(=O)[CH]C(Br)CO + [H]; 92.4
- C-H: CC(=O)C[C](Br)CO + [H]; 97.0
- C-H: CC(=O)CC(Br)[CH]O + [H]; 87.0
- O-H: CC(=O)CC(Br)C[O] + [H]; 106.6

CC(=O)CC(Br)Cc1ccc([N+](=O)[O-])cc1:

- C-C: [CH3] + O=[C]CC(Br)Cc1ccc([N+](=O)[O-])cc1; 85.8
- C-C: C[C]=O + [CH2]C(Br)Cc1ccc([N+](=O)[O-])cc1; 82.3
- C-C: [CH2]C(C)=O + O=[N+]([O-])c1ccc(C[CH]Br)cc1; 84.6
- C-Br: CC(=O)C[CH]Cc1ccc([N+](=O)[O-])cc1 + [Br]; 70.6
- C-C: CC(=O)C[CH]Br + [CH2]c1ccc([N+](=O)[O-])cc1; 77.6
- C-C: [CH2]C(Br)CC(C)=O + O=[N+]([O-])c1cc[c]cc1; 102.6
- C-H: [CH2]C(=O)CC(Br)Cc1ccc([N+](=O)[O-])cc1 + [H]; 96.4
- C-H: CC(=O)[CH]C(Br)Cc1ccc([N+](=O)[O-])cc1 + [H]; 92.8
- C-H: CC(=O)C[C](Br)Cc1ccc([N+](=O)[O-])cc1 + [H]; 97.1
- C-H: CC(=O)CC(Br)[CH]c1ccc([N+](=O)[O-])cc1 + [H]; 87.6
- C-H: CC(=O)CC(Br)Cc1[c]cc([N+](=O)[O-])cc1 + [H]; 113.1
- C-H: CC(=O)CC(Br)Cc1c[c]c([N+](=O)[O-])cc1 + [H]; 115.4

CC(=O)CC(Br)Oc1ccccc1:

- C-C: [CH3] + O=[C]CC(Br)Oc1ccccc1; 85.6
- C-C: C[C]=O + [CH2]C(Br)Oc1ccccc1; 81.7
- C-C: [CH2]C(C)=O + Br[CH]Oc1ccccc1; 83.7
- C-Br: CC(=O)C[CH]Oc1ccccc1 + [Br]; 68.6
- C-O: CC(=O)C[CH]Br + [O]c1ccccc1; 68.0
- C-O: CC(=O)CC([O])Br + [c]1ccccc1; 100.4
- C-H: [CH2]C(=O)CC(Br)Oc1ccccc1 + [H]; 96.4
- C-H: CC(=O)[CH]C(Br)Oc1ccccc1 + [H]; 92.7
- C-H: CC(=O)C[C](Br)Oc1ccccc1 + [H]; 96.4
- C-H: CC(=O)CC(Br)Oc1[c]cccc1 + [H]; 112.8
- C-H: CC(=O)CC(Br)Oc1c[c]ccc1 + [H]; 112.8
- C-H: CC(=O)CC(Br)Oc1cc[c]cc1 + [H]; 113.7